## Geometry and vibrations (computed, isolated molecules, Å, at the energy minimum)

### NCN[C@@H]1CCCSC1, C6H14N2S

Vibrational wavenumbers, cm⁻¹: 45, 104, 143, 178, 251, 273, 289, 334, 390, 435, 477, 529, 638, 678, 724, 776, 832, 841, 846, 865, 936, 965, 984, 1012, 1039, 1066, 1091, 1122, 1149, 1171, 1197, 1238, 1247, 1268, 1299, 1314, 1330, 1360, 1369, 1385, 1400, 1443, 1466, 1469, 1485, 1495, 1515, 1533, 1642, 2964, 3015, 3021, 3034, 3035, 3042, 3070, 3080, 3095, 3102, 3106, 3506, 3512, 3601
Zero-point energy: 5.630 eV
Entropy at 298.15 K (vibrations below 60 cm^-1 counted as 60): 400.6 J/(mol K)
Rotational constants (GHz): 2.480, 0.886, 0.754

23
NCN[C@@H]1CCCSC1 C6H14N2S
H 2.672 -0.304 -0.345
C 0.031 -0.075 -0.600
C 2.303 0.719 -0.192
C -2.041 -1.140 1.377
H 0.362 0.025 -1.635
C 0.123 -1.557 -0.217
H 2.262 2.400 -1.329
S -0.386 -1.862 1.491
H 1.148 -1.918 -0.292
H -3.034 0.688 0.871
H -2.647 -1.762 0.714
N 2.468 1.418 -1.457
H -2.463 -1.209 2.379
C -2.013 0.299 0.884
N 0.908 0.782 0.193
H -2.022 -0.159 -1.213
H 3.419 1.337 -1.787
H -1.448 0.913 1.588
H -0.493 -2.160 -0.886
C -1.411 0.419 -0.512
H -1.433 1.459 -0.837
H 0.820 0.533 1.171
H 2.877 1.152 0.633

### CO[C@@]1(N)CO[C@@](S(C)(=O)=O)(S(N)(=O)=O)[C@H]1C(=O)Oc1nnno1, C8H13N5O9S2

Vibrational wavenumbers, cm⁻¹: 22, 34, 45, 53, 70, 91, 102, 128, 145, 152, 159, 165, 174, 196, 210, 218, 237, 241, 267, 271, 285, 311, 322, 325, 336, 348, 363, 394, 402, 404, 435, 475, 486, 511, 514, 530, 540, 594, 603, 675, 682, 694, 716, 738, 749, 756, 774, 798, 823, 826, 889, 912, 930, 975, 981, 990, 995, 1006, 1027, 1048, 1089, 1095, 1103, 1130, 1137, 1149, 1182, 1184, 1201, 1212, 1221, 1234, 1276, 1301, 1337, 1344, 1384, 1395, 1403, 1409, 1420, 1438, 1454, 1476, 1486, 1504, 1514, 1522, 1598, 1608, 1664, 1852, 3019, 3058, 3070, 3081, 3144, 3154, 3156, 3174, 3205, 3468, 3520, 3612, 3613
Zero-point energy: 7.113 eV
Entropy at 298.15 K (vibrations below 60 cm^-1 counted as 60): 663.1 J/(mol K)
Rotational constants (GHz): 0.302, 0.209, 0.173

37
CO[C@@]1(N)CO[C@@](S(C)(=O)=O)(S(N)(=O)=O)[C@H]1C(=O)Oc1nnno1 C8H13N5O9S2
C -1.871 0.496 -0.194
N -2.793 1.325 0.503
N 4.329 2.519 2.430
O 2.124 -1.852 -1.317
H -0.319 -3.997 0.048
O -0.070 2.535 0.855
H -1.825 2.933 -1.268
N 0.386 -0.874 -2.731
C 0.636 -3.785 0.518
C -0.061 -1.068 -0.000
O 1.430 0.981 1.553
H -3.019 -1.070 -1.190
C -0.613 0.213 0.654
S 0.544 -2.219 1.319
C -2.362 -0.937 -0.335
N 3.929 3.287 1.531
C 2.448 1.827 1.668
S 1.199 -0.769 -1.338
H -2.382 2.216 0.745
H 0.160 -1.831 -2.963
O -0.558 -2.258 2.241
O 1.617 0.585 -1.178
O 3.345 1.491 2.570
C 0.262 1.397 0.951
H -0.429 -0.267 -2.721
O -1.567 0.879 -1.541
H -0.157 2.418 -1.608
O -1.171 -1.706 -0.578
H 1.456 -3.768 -0.189
H -0.990 -0.102 1.636
H -2.834 -1.269 0.588
H -3.633 1.479 -0.038
H -1.392 2.365 -2.886
C -1.206 2.234 -1.824
N 2.722 2.901 0.997
O 1.839 -1.823 1.764
H 0.826 -4.485 1.330

### C=CS(=O)(=O)CCC(F)F, C5H8F2O2S

Vibrational wavenumbers, cm⁻¹: 38, 51, 77, 123, 140, 182, 256, 276, 325, 387, 418, 488, 513, 559, 617, 696, 767, 783, 826, 915, 966, 982, 1004, 1026, 1084, 1086, 1170, 1178, 1192, 1266, 1284, 1315, 1379, 1404, 1406, 1418, 1422, 1466, 1490, 1658, 3072, 3081, 3111, 3126, 3149, 3156, 3203, 3258
Zero-point energy: 3.645 eV
Entropy at 298.15 K (vibrations below 60 cm^-1 counted as 60): 433.2 J/(mol K)
Rotational constants (GHz): 2.277, 0.565, 0.544

18
C=CS(=O)(=O)CCC(F)F C5H8F2O2S
H 0.991 1.377 1.549
O -1.413 1.278 -0.994
H 3.396 1.447 0.935
H 1.187 1.833 -0.144
H 0.492 -0.979 0.871
S -1.269 0.361 0.099
F 2.926 -0.396 1.507
H 0.681 -0.526 -0.842
O -1.648 0.752 1.426
H -3.296 -2.135 -1.709
C 1.294 1.015 0.567
C -2.725 -1.250 -1.471
C -2.132 -1.118 -0.290
F 3.171 0.186 -0.583
C 2.746 0.629 0.630
H -2.654 -0.461 -2.207
H -2.173 -1.850 0.504
C 0.426 -0.164 0.152

### C#CCC(=O)OC=C, C6H6O2

Vibrational wavenumbers, cm⁻¹: 34, 77, 112, 135, 218, 308, 367, 414, 465, 566, 657, 666, 717, 738, 890, 896, 950, 956, 987, 1029, 1163, 1204, 1238, 1321, 1377, 1430, 1454, 1701, 1832, 2194, 3061, 3101, 3177, 3239, 3280, 3466
Zero-point energy: 2.816 eV
Entropy at 298.15 K (vibrations below 60 cm^-1 counted as 60): 382.9 J/(mol K)
Rotational constants (GHz): 9.023, 0.944, 0.859

14
C#CCC(=O)OC=C C6H6O2
O -0.371 -0.905 -0.208
C 1.869 2.946 1.542
C 0.974 0.483 1.096
C 1.462 1.833 1.335
H -1.527 -0.342 -1.844
C -1.245 -1.190 -1.241
H 1.802 -0.203 0.912
H -1.337 -3.237 -0.772
O -0.322 1.282 -0.792
C -1.663 -2.435 -1.416
C 0.029 0.388 -0.080
H 2.222 3.932 1.717
H -2.345 -2.651 -2.222
H 0.451 0.100 1.973

### CS(=O)(=O)C[C@@H](C[N+](=O)[O-])N1CCC[C@@H]1CCO, C10H20N2O5S

Vibrational wavenumbers, cm⁻¹: 18, 28, 46, 50, 63, 69, 88, 103, 124, 166, 169, 193, 202, 212, 236, 242, 253, 296, 317, 342, 350, 404, 439, 453, 495, 500, 517, 579, 612, 647, 668, 713, 759, 780, 793, 812, 861, 869, 896, 934, 949, 954, 968, 975, 989, 1017, 1042, 1047, 1058, 1078, 1089, 1116, 1134, 1166, 1173, 1186, 1192, 1215, 1227, 1246, 1255, 1272, 1286, 1296, 1318, 1328, 1332, 1341, 1356, 1356, 1359, 1377, 1384, 1388, 1403, 1418, 1422, 1450, 1460, 1465, 1466, 1491, 1492, 1496, 1508, 1525, 1533, 1614, 2933, 2944, 3007, 3036, 3057, 3062, 3063, 3068, 3073, 3080, 3090, 3097, 3109, 3112, 3118, 3129, 3166, 3175, 3180, 3863
Zero-point energy: 8.671 eV
Entropy at 298.15 K (vibrations below 60 cm^-1 counted as 60): 604.9 J/(mol K)
Rotational constants (GHz): 0.496, 0.250, 0.231

38
CS(=O)(=O)C[C@@H](C[N+](=O)[O-])N1CCC[C@@H]1CCO C10H20N2O5S
H -0.307 -2.491 1.522
N 0.356 0.032 0.675
C -0.230 -1.039 -0.103
H 1.298 -2.592 -0.407
C -1.240 2.532 0.950
H -1.716 1.667 1.411
H 1.616 2.959 0.923
O -1.818 -1.230 2.840
H -1.247 1.615 -0.968
H 0.379 -0.721 -3.699
C 1.821 1.908 0.731
H -2.836 3.594 1.299
C -0.457 -1.361 -3.431
H 1.099 0.975 -1.080
C 1.921 1.077 2.013
N -1.944 -1.218 1.627
H 1.219 1.438 2.764
C 0.696 1.243 -0.091
C 0.790 -1.803 -0.964
H -0.979 -0.579 -0.748
H -0.212 3.023 -0.853
O -1.033 -3.402 -1.931
H 2.921 1.077 2.442
H -1.534 -2.729 0.241
H 2.760 1.853 0.180
H -1.255 -0.803 -2.950
H -0.839 -1.869 -4.314
S 0.112 -2.654 -2.369
C -0.527 2.122 -0.321
C -0.969 -2.000 0.816
H 1.553 -1.131 -1.357
O -2.803 -0.602 1.013
C 1.481 -0.298 1.543
H -0.530 2.955 1.669
H 2.306 -0.793 1.007
O -2.208 3.509 0.582
H 1.161 -0.945 2.359
O 1.195 -3.320 -3.027